Calculated electron affinities of radicals (gas phase, 298.15 K, ±2 kJ/mol):

radical	anion	electron affinity (kJ/mol)
O=C(OCC1CC1)[C](O)C1CC1	O=C(OCC1CC1)[C-](O)C1CC1	108
[O]C(C(=O)OCC1CC1)C1CC1	O=C(OCC1CC1)C([O-])C1CC1	237
O=C(OCC1CC1)[C](O)CO	O=C(OCC1CC1)[C-](O)CO	152
[O]C(CO)C(=O)OCC1CC1	O=C(OCC1CC1)C([O-])CO	280
[O]CC(O)C(=O)OCC1CC1	O=C(OCC1CC1)C(O)C[O-]	262
O=C(OCC1CC1)[C](O)Cc1ccccc1	O=C(OCC1CC1)[C-](O)Cc1ccccc1	123
[O]C(Cc1ccccc1)C(=O)OCC1CC1	O=C(OCC1CC1)C([O-])Cc1ccccc1	252
O=C(OCC1CC1)[C](O)Cl	O=C(OCC1CC1)[C-](O)Cl	134